Distorted molecules, calculated positions (Å) and forces (kcal/mol/Å, ±0.2). Atoms in the order of the SMILES, hydrogens last

C/C=C/P(C)(C)=O:

Energy above the relaxed shape: 62.1 kcal/mol

atom x y z Fx Fy Fz
C1 -2.311 -0.447 1.934 16.6 63.6 67.9
C2 -0.933 -0.046 1.378 -45.1 6.3 238.2
C3 -0.665 -0.139 0.190 112.2 0.1 -186.5
P4 1.086 0.244 -0.400 -84.3 34.1 81.0
C5 1.590 -1.222 -1.152 186.3 25.0 130.6
C6 0.741 1.534 -1.579 64.5 -10.6 -80.3
O7 1.785 0.685 0.819 29.5 3.4 -6.4
H8 -2.318 -1.191 2.762 11.0 1.2 -22.0
H9 -2.884 -0.762 1.095 -26.1 0.4 -4.8
H10 -2.709 0.513 2.614 10.0 -49.9 -53.8
H11 -0.171 0.309 2.198 -28.4 -15.7 -44.9
H12 -1.263 -0.435 -0.618 -34.2 -13.6 -14.6
H13 1.795 -1.981 -0.344 -18.8 13.4 -26.0
H14 1.044 -1.384 -1.885 -119.8 -57.6 -149.0
H15 2.635 -0.993 -1.575 -29.1 -8.1 11.0
H16 0.073 1.169 -2.450 19.0 17.6 35.5
H17 0.449 2.484 -1.127 -2.7 -9.9 -0.8
H18 1.843 1.690 -2.103 -60.6 0.1 25.0

C=C(C)C[C@@](O)(C#N)Cc1ccccc1:

Energy above the relaxed shape: 58.0 kcal/mol

atom x y z Fx Fy Fz
C1 2.920 1.513 -1.733 -21.1 -16.3 -36.9
C2 1.783 0.764 -1.644 91.4 61.7 -111.9
C3 1.143 0.440 -2.933 -27.2 -8.3 -55.0
C4 1.243 0.340 -0.447 -65.2 -65.2 54.6
C5 0.256 1.352 0.118 27.8 8.1 78.9
O6 0.902 2.598 0.349 -31.2 -13.2 47.4
C7 -0.856 1.566 -0.729 -67.1 8.2 -46.6
N8 -1.772 1.739 -1.436 27.2 -4.5 21.9
C9 -0.203 0.941 1.624 -234.6 -19.5 -191.1
C10 -0.974 -0.450 1.480 26.2 49.0 44.3
C11 -0.351 -1.601 1.900 93.5 22.7 12.5
C12 -0.956 -2.814 1.920 18.8 13.8 8.2
C13 -2.265 -2.810 1.577 -34.5 -136.2 -16.2
C14 -2.931 -1.758 1.112 -77.9 35.7 -4.2
C15 -2.315 -0.537 1.190 -10.7 47.3 -33.4
H16 3.406 1.869 -2.679 -20.6 -11.8 21.8
H17 3.452 1.673 -0.865 27.6 13.3 41.0
H18 0.092 0.772 -3.010 10.1 1.8 3.5
H19 1.661 0.792 -3.876 -6.8 3.3 32.8
H20 1.064 -0.628 -3.142 2.2 -6.9 12.7
H21 0.689 -0.624 -0.697 10.9 22.4 20.0
H22 1.955 0.145 0.332 10.8 -2.1 6.9
H23 1.416 2.807 -0.383 34.0 14.1 -51.3
H24 0.539 0.990 2.156 182.0 -2.5 130.4
H25 -0.946 1.733 1.931 18.3 -19.2 -6.7
H26 0.764 -1.515 2.201 -43.8 -5.5 -11.2
H27 -0.350 -3.636 2.197 -2.5 -22.5 5.7
H28 -2.783 -3.826 1.478 15.8 33.8 10.3
H29 -4.043 -1.852 0.847 44.2 5.5 6.5
H30 -2.846 0.367 0.873 2.3 -6.9 5.1